**Vibrations, calculated (gas phase, harmonic)**

COC(=O)N1CO[C@@H]2[C@@H](S(N)(=O)=O)C[C@H]21, C7H12N2O5S

Vibrational wavenumbers, cm⁻¹: 39, 53, 72, 97, 117, 129, 147, 166, 202, 228, 274, 280, 292, 337, 369, 407, 423, 446, 497, 543, 565, 588, 608, 670, 729, 788, 799, 826, 886, 910, 944, 968, 993, 1026, 1065, 1071, 1084, 1105, 1126, 1144, 1172, 1182, 1189, 1198, 1215, 1222, 1229, 1236, 1266, 1304, 1338, 1389, 1397, 1412, 1454, 1468, 1490, 1496, 1501, 1512, 1540, 1590, 1783, 3008, 3029, 3065, 3068, 3106, 3134, 3152, 3155, 3180, 3188, 3545, 3662
Zero-point energy: 5.759 eV
Entropy at 298.15 K (vibrations below 60 cm^-1 counted as 60): 509.3 J/(mol K)
Rotational constants (GHz): 1.397, 0.264, 0.236

COC(=O)N1CO[C@H]2CC[C@@H]2C1, C8H13NO3

Vibrational wavenumbers, cm⁻¹: 43, 81, 129, 146, 170, 232, 265, 320, 369, 377, 408, 457, 516, 551, 567, 628, 710, 783, 793, 830, 860, 898, 939, 961, 983, 1005, 1051, 1058, 1108, 1112, 1143, 1180, 1190, 1193, 1212, 1222, 1227, 1236, 1259, 1267, 1296, 1310, 1321, 1356, 1410, 1427, 1433, 1447, 1486, 1492, 1495, 1496, 1510, 1514, 1517, 1771, 2950, 3020, 3042, 3056, 3067, 3075, 3082, 3142, 3150, 3152, 3160, 3178, 3208
Zero-point energy: 5.830 eV
Entropy at 298.15 K (vibrations below 60 cm^-1 counted as 60): 425.1 J/(mol K)
Rotational constants (GHz): 2.023, 0.609, 0.544

COC(=O)N1COC[C@]2(S)SCCC[C@@H]12, C9H15NO3S2

Vibrational wavenumbers, cm⁻¹: 35, 59, 96, 131, 141, 159, 168, 187, 195, 233, 254, 284, 314, 324, 350, 364, 378, 419, 459, 470, 528, 556, 620, 646, 693, 708, 778, 805, 834, 851, 883, 916, 923, 961, 1005, 1014, 1046, 1052, 1070, 1096, 1122, 1127, 1155, 1166, 1190, 1204, 1221, 1224, 1251, 1277, 1289, 1323, 1335, 1348, 1356, 1385, 1390, 1408, 1426, 1450, 1469, 1484, 1486, 1492, 1495, 1496, 1512, 1520, 1782, 2691, 2983, 2990, 3009, 3032, 3056, 3067, 3075, 3083, 3114, 3131, 3142, 3150, 3176, 3212
Zero-point energy: 6.652 eV
Entropy at 298.15 K (vibrations below 60 cm^-1 counted as 60): 505.9 J/(mol K)
Rotational constants (GHz): 0.851, 0.383, 0.333

COC(=O)N1COC[C@H]2OCCC[C@@]21Cl, C9H14ClNO4

Vibrational wavenumbers, cm⁻¹: 37, 47, 126, 142, 168, 172, 176, 186, 222, 296, 304, 326, 354, 375, 388, 413, 426, 461, 521, 541, 560, 590, 646, 745, 786, 837, 856, 886, 912, 941, 982, 1018, 1039, 1060, 1084, 1088, 1123, 1142, 1152, 1168, 1186, 1190, 1216, 1227, 1238, 1252, 1262, 1288, 1312, 1338, 1352, 1366, 1378, 1390, 1392, 1417, 1428, 1445, 1481, 1484, 1488, 1496, 1507, 1511, 1512, 1523, 1789, 2972, 2988, 3013, 3040, 3046, 3058, 3069, 3108, 3120, 3139, 3155, 3177, 3180, 3215
Zero-point energy: 6.512 eV
Entropy at 298.15 K (vibrations below 60 cm^-1 counted as 60): 483.0 J/(mol K)
Rotational constants (GHz): 0.902, 0.435, 0.362

COC(=O)N1Cc2c(ccc(CCO)c2C)N(C=O)C1, C14H18N2O4

Vibrational wavenumbers, cm⁻¹: 23, 40, 49, 58, 83, 89, 120, 132, 146, 162, 168, 187, 218, 237, 264, 270, 295, 343, 346, 357, 375, 407, 417, 459, 473, 483, 500, 531, 556, 594, 613, 649, 688, 704, 754, 775, 800, 842, 847, 869, 886, 943, 975, 983, 992, 1011, 1016, 1041, 1049, 1057, 1086, 1099, 1146, 1163, 1190, 1198, 1203, 1215, 1221, 1228, 1233, 1255, 1276, 1303, 1316, 1319, 1364, 1371, 1388, 1407, 1410, 1417, 1424, 1448, 1454, 1476, 1479, 1486, 1491, 1496, 1504, 1508, 1511, 1517, 1519, 1534, 1630, 1645, 1757, 1787, 2992, 3013, 3026, 3037, 3052, 3063, 3070, 3091, 3099, 3105, 3130, 3156, 3160, 3176, 3180, 3182, 3248, 3812
Zero-point energy: 8.551 eV
Entropy at 298.15 K (vibrations below 60 cm^-1 counted as 60): 593.6 J/(mol K)
Rotational constants (GHz): 0.570, 0.215, 0.187

COC(=O)NC(=O)[C@H]1[C@H](SC)CCC[C@H]1N, C10H18N2O3S

Vibrational wavenumbers, cm⁻¹: 30, 56, 67, 71, 86, 103, 140, 144, 158, 172, 183, 196, 206, 217, 241, 287, 305, 336, 355, 375, 425, 457, 467, 505, 625, 657, 667, 718, 737, 766, 787, 790, 839, 857, 865, 890, 922, 940, 982, 986, 994, 1008, 1042, 1051, 1084, 1103, 1115, 1138, 1156, 1190, 1204, 1225, 1231, 1241, 1253, 1260, 1293, 1304, 1326, 1354, 1364, 1369, 1379, 1392, 1420, 1434, 1471, 1474, 1484, 1494, 1498, 1499, 1507, 1510, 1524, 1671, 1754, 1815, 3021, 3029, 3039, 3046, 3065, 3066, 3070, 3080, 3091, 3098, 3105, 3136, 3154, 3155, 3187, 3505, 3584, 3604
Zero-point energy: 7.828 eV
Entropy at 298.15 K (vibrations below 60 cm^-1 counted as 60): 563.7 J/(mol K)
Rotational constants (GHz): 0.626, 0.332, 0.272